Molecules relaxed and distorted, calculated positions (Å). Atoms in the order of the SMILES, hydrogens last

## Cc1ccc(/C=C\N(C)Cc2cccs2)cc1

2763 meV higher:
atom,x (Å),y (Å),z (Å)
C1,3.108,3.614,0.240
C2,2.150,2.786,-0.471
C3,2.227,2.471,-1.781
C4,1.333,1.615,-2.393
C5,0.084,1.079,-1.718
C6,-0.799,0.341,-2.481
C7,-1.632,-0.600,-1.887
N8,-1.739,-1.027,-0.596
C9,-2.962,-1.845,-0.500
C10,-0.603,-1.745,-0.116
C11,-0.578,-1.858,1.352
C12,-0.414,-3.081,2.046
C13,-0.475,-2.978,3.408
C14,-0.727,-1.633,3.746
S15,-0.862,-0.602,2.432
C16,0.107,1.398,-0.411
C17,1.045,2.250,0.261
H18,3.241,3.438,1.398
H19,2.942,4.736,0.065
H20,4.175,3.475,-0.148
H21,3.123,2.852,-2.313
H22,1.369,1.487,-3.585
H23,-0.843,0.589,-3.449
H24,-2.420,-0.919,-2.697
H25,-3.010,-2.080,0.612
H26,-2.934,-2.821,-0.980
H27,-3.895,-1.278,-0.832
H28,0.374,-1.105,-0.435
H29,-0.433,-2.662,-0.667
H30,-0.173,-4.067,1.460
H31,-0.282,-3.741,4.103
H32,-0.761,-1.275,4.759
H33,-0.772,1.153,0.179
H34,0.925,2.487,1.227

Relaxed:
atom,x (Å),y (Å),z (Å)
C1,3.146,3.627,0.244
C2,2.133,2.751,-0.437
C3,2.251,2.436,-1.791
C4,1.301,1.649,-2.427
C5,0.203,1.133,-1.729
C6,-0.796,0.335,-2.443
C7,-1.669,-0.567,-1.959
N8,-1.768,-1.048,-0.641
C9,-2.944,-1.877,-0.436
C10,-0.550,-1.697,-0.151
C11,-0.572,-1.919,1.328
C12,-0.379,-3.097,1.993
C13,-0.432,-2.956,3.409
C14,-0.675,-1.668,3.788
S15,-0.833,-0.628,2.435
C16,0.082,1.458,-0.373
C17,1.031,2.251,0.256
H18,3.168,3.442,1.316
H19,2.910,4.682,0.093
H20,4.145,3.454,-0.153
H21,3.097,2.811,-2.352
H22,1.411,1.422,-3.480
H23,-0.852,0.504,-3.512
H24,-2.393,-0.987,-2.652
H25,-3.042,-2.113,0.620
H26,-2.889,-2.819,-1.001
H27,-3.830,-1.331,-0.751
H28,0.300,-1.076,-0.426
H29,-0.413,-2.676,-0.632
H30,-0.203,-4.032,1.483
H31,-0.305,-3.768,4.106
H32,-0.778,-1.276,4.786
H33,-0.773,1.096,0.180
H34,0.915,2.482,1.308

## NC(=O)C(=O)CCC(=O)CCO

6797 meV higher:
atom,x (Å),y (Å),z (Å)
N1,2.307,2.098,2.656
C2,1.907,2.263,1.535
O3,2.385,3.123,0.705
C4,0.733,1.476,0.991
O5,0.092,0.834,1.819
C6,-0.084,1.648,-0.473
C7,-1.003,0.707,-0.818
C8,-0.490,-0.528,-0.888
O9,0.671,-0.938,-0.733
C10,-1.502,-1.529,-1.025
C11,-1.002,-2.900,-1.351
O12,-0.154,-3.440,-0.183
H13,1.546,1.418,3.333
H14,2.839,2.415,3.276
H15,0.860,1.622,-1.081
H16,-0.028,2.638,-0.421
H17,-1.730,1.099,-0.089
H18,-1.273,0.998,-1.918
H19,-2.103,-1.561,-0.027
H20,-2.252,-1.200,-1.734
H21,-1.886,-3.720,-1.351
H22,-0.280,-2.995,-2.175
H23,0.503,-2.898,-0.311

Relaxed:
atom,x (Å),y (Å),z (Å)
N1,2.174,2.013,2.772
C2,1.830,2.303,1.505
O3,2.399,3.087,0.771
C4,0.590,1.532,1.032
O5,-0.009,0.814,1.802
C6,0.183,1.758,-0.395
C7,-0.930,0.821,-0.811
C8,-0.484,-0.623,-0.850
O9,0.691,-0.923,-0.765
C10,-1.562,-1.665,-1.008
C11,-1.002,-3.052,-1.276
O12,-0.254,-3.541,-0.183
H13,1.621,1.354,3.290
H14,2.970,2.462,3.184
H15,1.069,1.641,-1.019
H16,-0.112,2.804,-0.490
H17,-1.786,0.896,-0.140
H18,-1.293,1.077,-1.809
H19,-2.147,-1.669,-0.084
H20,-2.239,-1.353,-1.808
H21,-1.819,-3.753,-1.434
H22,-0.394,-3.030,-2.185
H23,0.501,-2.952,-0.098

## CS/C=C/OCS

Relaxed:
atom,x (Å),y (Å),z (Å)
C1,-1.994,2.172,-0.187
S2,-1.438,1.398,1.347
C3,-0.424,0.131,0.686
C4,0.883,0.118,0.973
O5,1.795,-0.835,0.653
C6,1.333,-1.958,-0.059
S7,0.978,-1.656,-1.807
H8,-2.696,2.955,0.088
H9,-2.502,1.444,-0.815
H10,-1.154,2.604,-0.723
H11,-0.906,-0.635,0.094
H12,1.341,0.914,1.541
H13,0.412,-2.343,0.381
H14,2.117,-2.703,0.025
H15,2.255,-1.609,-2.197

331 meV higher:
atom,x (Å),y (Å),z (Å)
C1,-1.994,2.172,-0.187
S2,-1.540,1.525,1.414
C3,-0.424,0.131,0.686
C4,0.883,0.118,0.973
O5,1.795,-0.835,0.653
C6,1.333,-1.958,-0.059
S7,0.978,-1.656,-1.807
H8,-2.696,2.955,0.088
H9,-2.502,1.444,-0.815
H10,-1.154,2.604,-0.723
H11,-0.906,-0.635,0.094
H12,1.341,0.914,1.541
H13,0.412,-2.343,0.381
H14,2.117,-2.703,0.025
H15,2.255,-1.609,-2.197

## O/N=C(/Cc1cccs1)C1CCC1

Relaxed:
atom,x (Å),y (Å),z (Å)
O1,3.039,0.973,-1.093
N2,2.468,-0.306,-0.946
C3,1.215,-0.220,-0.703
C4,0.516,-1.535,-0.499
C5,-0.065,-1.660,0.878
C6,-1.310,-2.094,1.238
C7,-1.513,-2.103,2.645
C8,-0.415,-1.669,3.329
S9,0.864,-1.251,2.269
C10,0.479,1.077,-0.594
C11,0.320,1.952,-1.865
C12,-1.063,2.375,-1.327
C13,-1.058,1.109,-0.443
H14,3.962,0.762,-1.243
H15,-0.298,-1.644,-1.219
H16,1.238,-2.329,-0.692
H17,-2.056,-2.391,0.515
H18,-2.428,-2.414,3.125
H19,-0.289,-1.570,4.394
H20,0.946,1.679,0.187
H21,1.074,2.713,-2.039
H22,0.226,1.327,-2.753
H23,-1.874,2.492,-2.042
H24,-0.988,3.277,-0.722
H25,-1.466,1.170,0.562
H26,-1.525,0.274,-0.964

1962 meV higher:
atom,x (Å),y (Å),z (Å)
O1,3.037,0.948,-1.035
N2,2.545,-0.357,-0.888
C3,1.168,-0.241,-0.739
C4,0.463,-1.529,-0.472
C5,-0.068,-1.582,0.881
C6,-1.327,-2.154,1.254
C7,-1.530,-2.126,2.672
C8,-0.381,-1.643,3.270
S9,0.839,-1.226,2.195
C10,0.480,1.025,-0.657
C11,0.377,1.968,-1.844
C12,-1.100,2.428,-1.287
C13,-1.034,1.125,-0.451
H14,3.963,0.764,-1.192
H15,-0.294,-1.616,-1.285
H16,1.186,-2.400,-0.690
H17,-2.041,-2.391,0.553
H18,-2.385,-2.408,3.062
H19,-0.262,-1.558,4.420
H20,0.948,1.758,0.180
H21,1.051,2.718,-1.990
H22,0.195,1.291,-2.848
H23,-1.865,2.547,-2.105
H24,-0.928,3.341,-0.742
H25,-1.504,1.188,0.505
H26,-1.523,0.299,-1.017

## C=C[C@@H](N)N/C=C\[C@@H]1CO1

9653 meV higher:
atom,x (Å),y (Å),z (Å)
C1,-2.771,1.993,1.223
C2,-2.261,0.816,0.750
C3,-1.436,0.384,-0.636
N4,-1.180,1.539,-1.063
N5,-0.310,-0.344,-0.227
C6,0.398,-1.040,-1.006
C7,1.539,-1.298,-0.950
C8,2.441,-1.276,-0.060
C9,2.416,-1.510,1.495
O10,2.447,-0.277,0.935
H11,-2.697,2.813,0.266
H12,-3.210,2.259,1.906
H13,-2.320,-0.071,1.305
H14,-2.090,-0.119,-1.310
H15,-0.593,1.278,-2.020
H16,-0.574,2.261,-0.740
H17,0.316,0.037,0.498
H18,-0.264,-1.445,-1.921
H19,1.983,-1.900,-1.832
H20,3.703,-0.935,-0.387
H21,1.550,-2.021,1.671
H22,3.432,-1.796,2.134

Relaxed:
atom,x (Å),y (Å),z (Å)
C1,-2.792,2.011,0.999
C2,-2.266,0.817,0.739
C3,-1.470,0.478,-0.489
N4,-1.129,1.676,-1.235
N5,-0.353,-0.369,-0.083
C6,0.345,-1.017,-1.084
C7,1.641,-1.373,-1.081
C8,2.617,-1.113,-0.003
C9,2.409,-1.545,1.384
O10,2.264,-0.165,1.025
H11,-2.686,2.832,0.306
H12,-3.352,2.181,1.908
H13,-2.394,-0.003,1.435
H14,-2.087,-0.139,-1.149
H15,-0.599,1.429,-2.060
H16,-0.537,2.274,-0.669
H17,0.254,0.052,0.609
H18,-0.263,-1.288,-1.940
H19,2.011,-1.923,-1.934
H20,3.647,-1.012,-0.326
H21,1.482,-2.046,1.632
H22,3.260,-1.758,2.017

## COC[C@@H](C)OC(=O)CNC(C)=O

5157 meV higher:
atom,x (Å),y (Å),z (Å)
C1,-2.157,-0.477,-2.522
O2,-1.765,-1.414,-1.573
C3,-2.802,-0.908,-0.395
C4,-2.239,0.188,0.518
C5,-3.272,0.321,1.786
O6,-0.981,-0.252,0.993
C7,0.081,0.167,0.268
O8,0.077,1.072,-0.611
C9,1.484,-0.277,0.882
N10,2.651,0.273,0.288
C11,3.798,0.114,0.625
C12,4.849,0.750,-0.156
O13,3.965,-0.679,1.544
H14,-1.391,-0.738,-3.352
H15,-2.961,-0.461,-2.945
H16,-1.656,0.693,-2.284
H17,-2.713,-1.926,0.313
H18,-3.796,-0.820,-0.728
H19,-2.173,1.152,-0.048
H20,-2.835,1.124,2.378
H21,-4.162,0.623,1.285
H22,-3.174,-0.619,2.356
H23,1.316,-0.181,1.961
H24,1.403,-1.284,0.877
H25,2.399,0.868,-0.478
H26,4.410,1.459,-0.851
H27,5.521,-0.064,-0.687
H28,5.531,1.278,0.488

Relaxed:
atom,x (Å),y (Å),z (Å)
C1,-1.969,-0.446,-2.513
O2,-1.810,-1.318,-1.411
C3,-2.684,-1.029,-0.348
C4,-2.235,0.146,0.504
C5,-3.148,0.360,1.687
O6,-0.926,-0.174,1.023
C7,0.127,0.303,0.359
O8,0.082,1.088,-0.556
C9,1.404,-0.261,0.923
N10,2.520,0.320,0.232
C11,3.790,0.044,0.615
C12,4.878,0.707,-0.191
O13,4.031,-0.701,1.550
H14,-1.303,-0.802,-3.293
H15,-2.999,-0.473,-2.879
H16,-1.696,0.580,-2.260
H17,-2.712,-1.921,0.278
H18,-3.697,-0.831,-0.719
H19,-2.147,1.050,-0.095
H20,-2.791,1.184,2.300
H21,-4.154,0.598,1.344
H22,-3.194,-0.537,2.303
H23,1.450,-0.058,1.994
H24,1.382,-1.347,0.814
H25,2.314,0.946,-0.526
H26,4.494,1.397,-0.940
H27,5.461,-0.068,-0.684
H28,5.538,1.239,0.490